## Enthalpies of homolysis (computed, isolated molecules, 298.15 K, some bonds left out, from a machine-learned potential, ±0.03 eV)

### COC(=O)c1c[nH]c2cc(OC)ccc12

bond: radicals formed | enthalpy of homolysis (eV)
C-O: COC(=O)c1c[nH]c2cc([O])ccc12 + methyl radical, [CH3] | 2.662
C-O: methyl radical, [CH3] + COc1ccc2c(C([O])=O)c[nH]c2c1 | 3.786
N-H: COC(=O)C1=C[N]c2cc(OC)ccc21 + hydrogen atom, [H] | 3.943
C-H: [CH2]Oc1ccc2c(C(=O)OC)c[nH]c2c1 + hydrogen atom, [H] | 4.220
C-H: [CH2]OC(=O)c1c[nH]c2cc(OC)ccc12 + hydrogen atom, [H] | 4.301
C-O: methoxy radical, C[O] + COc1ccc2c([C]=O)c[nH]c2c1 | 4.309
C-O: COC(=O)c1c[nH]c2c[c]ccc12 + methoxy radical, C[O] | 4.400
C-H: COC(=O)c1c[nH]c2cc(OC)[c]cc12 + hydrogen atom, [H] | 4.900
C-H: COC(=O)c1c[nH]c2[c]c(OC)ccc12 + hydrogen atom, [H] | 4.943
C-H: COC(=O)c1c[nH]c2cc(OC)c[c]c12 + hydrogen atom, [H] | 4.959
C-C: CO[C]=O + COc1ccc2[c]c[nH]c2c1 | 5.091
C-H: COC(=O)c1[c][nH]c2cc(OC)ccc12 + hydrogen atom, [H] | 5.219

### CC(=O)OC(O)C(=O)OCS(C)(=O)=O

C-S: CC(=O)OC(O)C(=O)OC[S](=O)=O + methyl radical, [CH3] | 3.234
C-O: CC([O])=O + CS(=O)(=O)COC(=O)[CH]O | 3.361
C-H: CC(=O)O[C](O)C(=O)OCS(C)(=O)=O + hydrogen atom, [H] | 3.833
C-O: CC(=O)OC(O)C([O])=O + [CH2]S(C)(=O)=O | 3.910
C-C: CC(=O)O[CH]O + CS(=O)(=O)CO[C]=O | 3.917
C-O: CC(=O)O[CH]C(=O)OCS(C)(=O)=O + hydroxyl radical, [OH] | 4.055
C-C: methyl radical, [CH3] + CS(=O)(=O)COC(=O)C(O)O[C]=O | 4.206
C-H: [CH2]C(=O)OC(O)C(=O)OCS(C)(=O)=O + hydrogen atom, [H] | 4.310
C-H: CC(=O)OC(O)C(=O)O[CH]S(C)(=O)=O + hydrogen atom, [H] | 4.365
C-O: CC(=O)OC(O)[C]=O + CS(=O)(=O)C[O] | 4.391
C-O: acetyl radical, C[C]=O + CS(=O)(=O)COC(=O)C([O])O | 4.397
C-H: [CH2]S(=O)(=O)COC(=O)C(O)OC(C)=O + hydrogen atom, [H] | 4.582
O-H: CC(=O)OC([O])C(=O)OCS(C)(=O)=O + hydrogen atom, [H] | 4.804